Bonds broken and formed (computed, gas phase, 298.15 K, bond dissociation enthalpies in kJ/mol, ±2 kJ/mol)

CC(=O)OC1CN(C2CC2)CCO1 + hydrogen bromide (Br) -> BrC1CN(C2CC2)CCO1 + acetic acid (CC(=O)O); broken C-O in CC(=O)OC1CN(C2CC2)CCO1 381.3, Br-H in hydrogen bromide (Br) 364.7; formed C-Br in BrC1CN(C2CC2)CCO1 285.9, O-H in acetic acid (CC(=O)O) 457.3; ΔH 746.0 - 743.2 = 2.8 kJ/mol